Conformers (calculated, gas phase, atoms numbered as in the SMILES, hydrogens last, from a machine-learned potential, ±0.4 kJ/mol)

c1ccc2c(SCc3ccncc3)cccc2c1:

| conformer | shape | energy above the lowest (kJ/mol) |
| --- | --- | --- |
| 1 | C4-C5-S6-C7 -74°; C5-S6-C7-C8 -55°; S6-C7-C8-C9 -77° | 0.0 |
| 2 | C4-C5-S6-C7 -75°; C5-S6-C7-C8 -58°; S6-C7-C8-C9 -78° | 0.1 |
| 3 | C4-C5-S6-C7 92°; C5-S6-C7-C8 -62°; S6-C7-C8-C9 95° | 0.6 |
| 4 | C4-C5-S6-C7 -91°; C5-S6-C7-C8 65°; S6-C7-C8-C9 -96° | 0.6 |

CCc1cccc(C(=O)Nc2[nH]cnc2[C@H](O)c2ccccc2)c1:

| conformer | shape | energy above the lowest (kJ/mol) |
| --- | --- | --- |
| 1 | C1-C2-C3-C4 -83°; C6-C7-C8-O9 -21°; C7-C8-N10-C11 177°; C8-N10-C11-N12 -2°; N14-C15-C16-O17 -42°; hydrogen bond N12-H···O9 1.98 Å; hydrogen bond O17-H···N14 2.19 Å | 0.0 |
| 2 | C1-C2-C3-C4 101°; C6-C7-C8-O9 -17°; C7-C8-N10-C11 178°; C8-N10-C11-N12 0°; N14-C15-C16-O17 -37°; hydrogen bond N12-H···O9 1.99 Å; hydrogen bond O17-H···N14 2.15 Å | 0.0 |
| 3 | C1-C2-C3-C4 -98°; C6-C7-C8-O9 14°; C7-C8-N10-C11 -180°; C8-N10-C11-N12 -2°; N14-C15-C16-O17 -42°; hydrogen bond N12-H···O9 1.98 Å; hydrogen bond O17-H···N14 2.19 Å | 1.9 |
| 4 | C1-C2-C3-C4 -84°; C6-C7-C8-O9 158°; C7-C8-N10-C11 179°; C8-N10-C11-N12 -1°; N14-C15-C16-O17 -43°; hydrogen bond N12-H···O9 1.99 Å; hydrogen bond O17-H···N14 2.21 Å | 2.9 |
| 5 | C1-C2-C3-C4 -95°; C6-C7-C8-O9 160°; C7-C8-N10-C11 177°; C8-N10-C11-N12 0°; N14-C15-C16-O17 -41°; hydrogen bond N12-H···O9 1.99 Å; hydrogen bond O17-H···N14 2.19 Å | 3.0 |

OB(O)C(=S)COc1ccccc1:

| conformer | shape | energy above the lowest (kJ/mol) |
| --- | --- | --- |
| 1 | H14-O1-B2-O3 -180°; O1-B2-O3-H15 -1°; O1-B2-C4-S5 0°; B2-C4-C6-O7 180°; C4-C6-O7-C8 -79° | 0.0 |
| 2 | H14-O1-B2-O3 -176°; O1-B2-O3-H15 -179°; O1-B2-C4-S5 180°; B2-C4-C6-O7 -33°; C4-C6-O7-C8 -77° | 0.7 |
| 3 | H14-O1-B2-O3 0°; O1-B2-O3-H15 -175°; O1-B2-C4-S5 163°; B2-C4-C6-O7 -31°; C4-C6-O7-C8 -66° | 7.4 |
| 4 | H14-O1-B2-O3 -1°; O1-B2-O3-H15 2°; O1-B2-C4-S5 -154°; B2-C4-C6-O7 -177°; C4-C6-O7-C8 80° | 33.2 |

COCO[SiH2]Br:

| conformer | shape | energy above the lowest (kJ/mol) |
| --- | --- | --- |
| 1 | C1-O2-C3-O4 -70°; O2-C3-O4-Si5 -52°; C3-O4-Si5-Br6 -53° | 0.0 |
| 2 | C1-O2-C3-O4 70°; O2-C3-O4-Si5 61°; C3-O4-Si5-Br6 -88° | 1.3 |
| 3 | C1-O2-C3-O4 -70°; O2-C3-O4-Si5 -54°; C3-O4-Si5-Br6 -155° | 6.4 |
| 4 | C1-O2-C3-O4 69°; O2-C3-O4-Si5 -176°; C3-O4-Si5-Br6 62° | 6.5 |
| 5 | C1-O2-C3-O4 -67°; O2-C3-O4-Si5 -171°; C3-O4-Si5-Br6 59° | 7.5 |

CNC(=S)Nc1ccc([N+](=O)[O-])cc1:

| conformer | shape | energy above the lowest (kJ/mol) |
| --- | --- | --- |
| 1 | C1-N2-C3-S4 -3°; N2-C3-N5-C6 7°; C3-N5-C6-C7 -145°; C8-C9-N10-O11 180° | 0.0 |
| 2 | C1-N2-C3-S4 2°; N2-C3-N5-C6 178°; C3-N5-C6-C7 -40°; C8-C9-N10-O11 -179° | 8.2 |
| 3 | C1-N2-C3-S4 180°; N2-C3-N5-C6 180°; C3-N5-C6-C7 -148°; C8-C9-N10-O11 180° | 9.6 |
| 4 | C1-N2-C3-S4 155°; N2-C3-N5-C6 -47°; C3-N5-C6-C7 171°; C8-C9-N10-O11 1° | 10.8 |

O=C(O)[C@H]1[C@H](Cl)[C@@H](Cl)CO[C@H]1CCCCO:

| conformer | shape | energy above the lowest (kJ/mol) |
| --- | --- | --- |
| 1 | O1-C2-O3-H17 0°; O1-C2-C4-C5 -25°; O10-C11-C12-C13 -47°; C11-C12-C13-C14 -59°; C12-C13-C14-C15 -177°; C2 on C4 equatorial; Cl6 on C5 equatorial; Cl8 on C7 equatorial; C12 on C11 axial | 0.0 |
| 2 | O1-C2-O3-H17 0°; O1-C2-C4-C5 -28°; O10-C11-C12-C13 -51°; C11-C12-C13-C14 -173°; C12-C13-C14-C15 -67°; C2 on C4 equatorial; Cl6 on C5 equatorial; Cl8 on C7 equatorial; C12 on C11 axial | 1.4 |
| 3 | O1-C2-O3-H17 1°; O1-C2-C4-C5 -32°; O10-C11-C12-C13 -142°; C11-C12-C13-C14 -174°; C12-C13-C14-C15 70°; C2 on C4 equatorial; Cl6 on C5 equatorial; Cl8 on C7 equatorial; C12 on C11 axial | 3.4 |
| 4 | O1-C2-O3-H17 1°; O1-C2-C4-C5 -25°; O10-C11-C12-C13 -51°; C11-C12-C13-C14 -61°; C12-C13-C14-C15 96°; C2 on C4 equatorial; Cl6 on C5 equatorial; Cl8 on C7 equatorial; C12 on C11 axial | 7.6 |
| 5 | O1-C2-O3-H17 3°; O1-C2-C4-C5 -129°; O10-C11-C12-C13 176°; C11-C12-C13-C14 60°; C12-C13-C14-C15 174°; C2 on C4 axial; Cl6 on C5 axial; Cl8 on C7 axial; C12 on C11 equatorial | 7.7 |